Calculated positions (bohr) and forces (hartree/bohr, ±0.00018), a distorted molecule. Atoms in the order of the SMILES, hydrogens last

CC(=O)NCC(=O)OC(=O)CC(C)C

Energy above the relaxed shape: 0.0054 hartree

29
positions, forces
C 8.471 7.474 0.902 0.0002 -0.0003 0.0001
C 5.678 7.037 1.239 -0.0001 -0.0012 -0.0008
O 4.327 8.479 2.421 -0.0005 0.0005 0.0005
N 4.741 4.908 0.156 0.0017 0.0003 -0.0003
C 2.134 4.236 0.485 0.0179 -0.0061 -0.0645
C 1.743 1.560 -0.377 0.0014 -0.0003 -0.0019
O 3.318 0.243 -1.318 -0.0008 0.0002 0.0005
O -0.668 0.802 0.161 0.0000 0.0004 0.0005
C -1.757 -1.155 -1.247 -0.0001 -0.0009 -0.0005
O -1.261 -1.495 -3.412 -0.0001 0.0003 0.0006
C -3.667 -2.520 0.340 -0.0001 0.0004 -0.0003
C -4.858 -4.786 -0.975 -0.0005 0.0002 0.0000
C -2.947 -6.912 -1.309 0.0001 -0.0004 -0.0004
C -7.139 -5.690 0.532 0.0000 0.0001 -0.0004
H 9.390 7.245 2.728 0.0000 0.0002 -0.0002
H 9.328 6.182 -0.448 -0.0001 0.0000 0.0000
H 8.764 9.410 0.285 -0.0001 0.0001 0.0000
H 5.860 3.665 -0.743 0.0002 0.0002 -0.0003
H 0.873 5.455 -0.602 0.0000 0.0000 -0.0018
H 1.610 4.404 2.300 -0.0196 0.0063 0.0685
H -5.094 -1.122 0.869 0.0001 -0.0001 0.0000
H -2.744 -3.082 2.100 0.0001 0.0000 0.0001
H -5.490 -4.172 -2.841 0.0000 0.0000 0.0000
H -3.811 -8.517 -2.270 0.0003 0.0004 0.0003
H -1.324 -6.303 -2.416 -0.0001 -0.0001 0.0001
H -2.278 -7.565 0.531 0.0000 -0.0001 0.0000
H -6.570 -6.277 2.424 0.0000 -0.0001 0.0004
H -8.024 -7.305 -0.386 0.0000 0.0001 0.0000
H -8.556 -4.206 0.723 0.0001 -0.0001 0.0000

Bond to hydrogen, length, relaxed length, force on H away from its neighbour:
C1–H15 2.057 2.057 -0.0002
C1–H16 2.056 2.056 0.0000
C1–H17 2.053 2.053 0.0001
N4–H18 1.899 1.899 0.0001
C5–H19 2.063 2.063 0.0009
C5–H20 1.897 2.062 0.0715
C11–H21 2.067 2.067 -0.0001
C11–H22 2.065 2.065 0.0001
C12–H23 2.064 2.064 0.0000
C13–H24 2.061 2.061 -0.0006
C13–H25 2.057 2.057 -0.0002
C13–H26 2.064 2.064 0.0000
C14–H27 2.061 2.061 0.0004
C14–H28 2.058 2.058 -0.0001
C14–H29 2.061 2.061 -0.0001